## Enthalpies of homolysis, calculated (isolated molecules, 298.15 K, ±2 kJ/mol)

### C=C(C1CC1)C(F)(F)F

bond,radicals formed,enthalpy of homolysis (kJ/mol)
C-F,C=C([C](F)F)C1CC1 + [F],493
C-C,C=[C]C(F)(F)F + [CH]1CC1,474
C-H,[CH]=C(C1CC1)C(F)(F)F + [H],473
C-H,C=C(C1[CH]C1)C(F)(F)F + [H],456
C-C,C=[C]C1CC1 + F[C](F)F,443
C-H,C=C([C]1CC1)C(F)(F)F + [H],403

### COC(=O)c1ccc2c([N+](=O)[O-])c[nH]c2c1

bond,radicals formed,enthalpy of homolysis (kJ/mol)
C-H,COC(=O)c1ccc2c([N+](=O)[O-])[c][nH]c2c1 + [H],510
C-H,COC(=O)c1c[c]c2c([N+](=O)[O-])c[nH]c2c1 + [H],482
C-H,COC(=O)c1[c]c2[nH]cc([N+](=O)[O-])c2cc1 + [H],482
C-H,COC(=O)c1[c]cc2c([N+](=O)[O-])c[nH]c2c1 + [H],478
C-C,CO[C]=O + O=[N+]([O-])c1c[nH]c2c[c]ccc12,455
C-O,C[O] + O=[C]c1ccc2c([N+](=O)[O-])c[nH]c2c1,422
C-H,[CH2]OC(=O)c1ccc2c([N+](=O)[O-])c[nH]c2c1 + [H],416
N-H,COC(=O)c1ccc2c(c1)[N]C=C2[N+](=O)[O-] + [H],405
C-O,[CH3] + [O]C(=O)c1ccc2c([N+](=O)[O-])c[nH]c2c1,368
C-N,COC(=O)c1ccc2[c]c[nH]c2c1 + O=[N+][O-],337

### NCc1nc(Br)cs1

bond,radicals formed,enthalpy of homolysis (kJ/mol)
C-H,NCc1nc(Br)[c]s1 + [H],497
N-H,[NH]Cc1nc(Br)cs1 + [H],417
C-C,[CH2]N + Brc1cs[c]n1,408
C-Br,NCc1n[c]cs1 + [Br],343
C-H,N[CH]c1nc(Br)cs1 + [H],317
C-N,[NH2] + [CH2]c1nc(Br)cs1,302

### COC(=O)c1cnc(OC)nc1

bond,radicals formed,enthalpy of homolysis (kJ/mol)
C-C,CO[C]=O + COc1nc[c]cn1,463
C-O,COC(=O)c1cn[c]nc1 + C[O],456
C-H,COC(=O)c1[c]nc(OC)nc1 + [H],450
C-O,C[O] + COc1ncc([C]=O)cn1,423
C-H,[CH2]OC(=O)c1cnc(OC)nc1 + [H],416
C-H,[CH2]Oc1ncc(C(=O)OC)cn1 + [H],415
C-O,[CH3] + COc1ncc(C([O])=O)cn1,373
C-O,COC(=O)c1cnc([O])nc1 + [CH3],343

### CN(C=COC(F)(F)F)COC(F)(F)F

bond,radicals formed,enthalpy of homolysis (kJ/mol)
C-F,CN(C=CO[C](F)F)COC(F)(F)F + [F],537
C-F,CN(C=COC(F)(F)F)CO[C](F)F + [F],536
C-H,CN(C=[C]OC(F)(F)F)COC(F)(F)F + [H],469
C-H,CN([C]=COC(F)(F)F)COC(F)(F)F + [H],456
C-O,[CH]=CN(C)COC(F)(F)F + [O]C(F)(F)F,450
C-O,CN(C=COC(F)(F)F)C[O] + F[C](F)F,437
C-N,C[N]COC(F)(F)F + [CH]=COC(F)(F)F,417
C-H,CN([CH]OC(F)(F)F)C=COC(F)(F)F + [H],401
C-H,[CH2]N(C=COC(F)(F)F)COC(F)(F)F + [H],398
C-O,[CH2]N(C)C=COC(F)(F)F + [O]C(F)(F)F,393
C-N,C[N]C=COC(F)(F)F + [CH2]OC(F)(F)F,298
C-O,CN(C=C[O])COC(F)(F)F + F[C](F)F,289
C-N,[CH3] + FC(F)(F)OC=C[N]COC(F)(F)F,284

### Nc1ccc(CC(=O)Cc2ccncc2)cc1

bond,radicals formed,enthalpy of homolysis (kJ/mol)
C-H,Nc1ccc(CC(=O)Cc2[c]cncc2)cc1 + [H],478
C-H,Nc1[c]cc(CC(=O)Cc2ccncc2)cc1 + [H],474
C-H,Nc1c[c]c(CC(=O)Cc2ccncc2)cc1 + [H],470
C-H,Nc1ccc(CC(=O)Cc2c[c]ncc2)cc1 + [H],450
C-N,[NH2] + O=C(Cc1cc[c]cc1)Cc1ccncc1,440
C-C,Nc1cc[c]cc1 + [CH2]C(=O)Cc1ccncc1,419
C-C,[CH2]C(=O)Cc1ccc(N)cc1 + [c]1ccncc1,412
N-H,[NH]c1ccc(CC(=O)Cc2ccncc2)cc1 + [H],381
C-H,Nc1ccc(CC(=O)[CH]c2ccncc2)cc1 + [H],363
C-H,Nc1ccc([CH]C(=O)Cc2ccncc2)cc1 + [H],346
C-C,Nc1ccc(C[C]=O)cc1 + [CH2]c1ccncc1,311
C-C,[CH2]c1ccc(N)cc1 + O=[C]Cc1ccncc1,308

### COc1cc(=O)c2ccccc2o1

bond,radicals formed,enthalpy of homolysis (kJ/mol)
C-H,COc1[c]c(=O)c2ccccc2o1 + [H],488
C-H,COc1cc(=O)c2[c]cccc2o1 + [H],483
C-H,COc1cc(=O)c2ccc[c]c2o1 + [H],482
C-H,COc1cc(=O)c2c[c]ccc2o1 + [H],475
C-H,COc1cc(=O)c2cc[c]cc2o1 + [H],473
C-O,C[O] + O=c1c[c]oc2ccccc12,450
C-H,[CH2]Oc1cc(=O)c2ccccc2o1 + [H],419
C-O,[CH3] + [O]c1cc(=O)c2ccccc2o1,253

### CC(C)c1c[nH]c2cc(Br)ccc12

bond,radicals formed,enthalpy of homolysis (kJ/mol)
C-H,CC(C)c1[c][nH]c2cc(Br)ccc12 + [H],498
C-H,CC(C)c1c[nH]c2[c]c(Br)ccc12 + [H],479
C-H,CC(C)c1c[nH]c2cc(Br)[c]cc12 + [H],478
C-H,CC(C)c1c[nH]c2cc(Br)c[c]c12 + [H],472
C-C,C[CH]C + Brc1ccc2[c]c[nH]c2c1,454
C-H,[CH2]C(C)c1c[nH]c2cc(Br)ccc12 + [H],427
N-H,CC(C)C1=C[N]c2cc(Br)ccc21 + [H],378
C-H,C[C](C)c1c[nH]c2cc(Br)ccc12 + [H],365
C-Br,CC(C)c1c[nH]c2c[c]ccc12 + [Br],346
C-C,[CH3] + C[CH]c1c[nH]c2cc(Br)ccc12,320